Distorted molecules: calculated positions (Å) and forces (eV/Å, ±0.009); atoms in the order of the SMILES, hydrogens last

CP(C)C1=C[C@@H]1C1CC1:

Energy above the relaxed shape: 0.382 eV

{"atoms": ["C", "P", "C", "C", "C", "C", "C", "C", "C", "H", "H", "H", "H", "H", "H", "H", "H", "H", "H", "H", "H", "H"],
 "positions": [[-2.204, -0.854, 0.573], [-1.925, 0.929, 1.008], [-2.509, 1.701, -0.593], [-0.168, 1.019, 0.643], [0.89, 1.55, 0.127], [1.164, 0.385, 1.052], [1.569, -0.91, 0.482], [1.526, -1.218, -0.981], [2.852, -1.037, -0.295], [-1.675, -1.492, 1.324], [-3.27, -1.031, 0.601], [-1.804, -1.104, -0.372], [-3.618, 1.623, -0.58], [-2.264, 2.764, -0.551], [-2.147, 1.234, -1.423], [1.322, 2.352, -0.492], [1.559, 0.575, 1.99], [1.318, -1.771, 1.086], [1.184, -0.393, -1.588], [1.247, -2.183, -1.303], [3.413, -0.141, -0.486], [3.503, -1.968, -0.204]],
 "forces": [[0.536, 0.096, 1.691], [0.304, 0.005, -1.039], [-1.989, 1.139, 3.095], [-0.611, -0.539, 0.819], [0.897, 0.858, -0.468], [-1.033, 0.573, -2.402], [0.326, -1.401, 0.048], [0.134, 1.557, 0.113], [0.933, -1.78, 0.011], [-0.63, 0.486, -0.457], [-0.196, -0.209, 0.071], [0.337, -0.161, -1.137], [0.606, 0.104, -0.121], [0.065, -0.122, -0.203], [1.168, -1.184, -2.206], [-0.331, -0.669, 0.493], [0.629, 0.484, 1.844], [0.102, -0.039, 0.27], [0.022, -0.097, -0.246], [-0.26, -0.784, -0.201], [0.022, 0.259, -0.062], [-1.03, 1.425, 0.085]]}

CC[C@@H](C=O)Cc1ccco1:

Energy above the relaxed shape: 8.421 eV

{"atoms": ["C", "C", "C", "C", "O", "C", "C", "C", "C", "C", "O", "H", "H", "H", "H", "H", "H", "H", "H", "H", "H", "H", "H"],
 "positions": [[-2.142, 0.845, 0.44], [-1.466, 0.351, -0.632], [0.059, 0.945, -1.266], [-0.309, 2.228, -1.642], [0.384, 3.43, -1.159], [0.826, 0.687, -0.067], [1.109, -0.602, 0.487], [1.059, -1.176, 1.782], [1.259, -2.504, 1.442], [1.592, -2.694, 0.264], [1.477, -1.547, -0.381], [-1.597, 0.706, 1.487], [-2.141, 2.003, 0.521], [-3.059, 0.376, 0.656], [-1.074, -0.744, -0.665], [-1.906, 0.233, -1.782], [0.292, 0.299, -1.867], [-0.981, 2.497, -2.626], [0.546, 1.523, 0.97], [1.932, 1.233, -0.051], [0.699, -0.624, 2.465], [1.299, -3.472, 2.164], [2.106, -3.568, -0.361]],
 "forces": [[0.335, 4.345, 6.741], [4.112, -5.232, -10.169], [-5.05, 3.434, 9.273], [3.363, 10.123, -1.536], [-4.19, -6.801, -2.141], [5.13, 6.986, 5.309], [-0.38, -1.668, 2.056], [1.115, -0.603, -7.994], [-0.704, -5.171, 11.061], [3.151, -3.688, -8.193], [0.38, 1.643, -2.893], [-0.497, -0.311, -2.109], [-0.775, -1.694, -0.708], [-1.425, -0.13, -0.232], [-1.071, 1.474, 1.196], [-0.44, 0.896, 3.085], [1.864, -6.481, -7.384], [1.368, -1.076, 2.723], [0.056, -2.64, -3.061], [-2.171, -1.159, -0.888], [-2.34, 2.985, 5.509], [-0.159, 2.709, -1.379], [-1.671, 2.059, 1.734]]}

CC(=O)OC[C@@H](O)[C@@H]1CO1:

Energy above the relaxed shape: 0.431 eV

{"atoms": ["C", "C", "O", "O", "C", "C", "O", "C", "C", "O", "H", "H", "H", "H", "H", "H", "H", "H", "H", "H"],
 "positions": [[1.648, 1.544, 2.364], [0.705, 0.415, 1.972], [-0.164, -0.035, 2.575], [1.086, -0.041, 0.734], [0.348, -1.152, 0.232], [-0.845, -0.742, -0.55], [-1.792, -0.048, 0.223], [-0.513, 0.014, -1.751], [-1.146, -0.13, -3.018], [0.15, -0.701, -2.774], [1.318, 1.89, 3.338], [2.668, 1.189, 2.424], [1.577, 2.367, 1.653], [0.099, -1.8, 1.064], [1.043, -1.634, -0.425], [-1.3, -1.726, -0.891], [-1.615, -0.158, 1.154], [-0.004, 0.994, -1.556], [-1.989, -0.896, -3.052], [-1.24, 0.671, -3.725]],
 "forces": [[-0.913, -0.165, 0.391], [4.704, 2.009, -3.453], [-3.835, -1.728, 2.856], [-0.097, 0.568, 0.581], [0.787, 0.108, 0.319], [-1.682, -2.237, 0.579], [-0.37, 0.563, -0.511], [1.866, 2.84, 0.426], [-2.069, -1.966, -0.378], [-0.171, -0.245, -0.53], [0.142, 0.131, 0.092], [0.101, -0.067, -0.122], [0.064, -0.204, -0.044], [-0.207, -0.183, -0.003], [0.264, -0.497, -0.344], [0.367, 0.818, 0.179], [0.187, -0.171, 0.285], [-0.63, -0.835, 0.002], [1.198, 1.002, -0.167], [0.295, 0.254, -0.16]]}

C=CC[C@@H](CN)NC(C)=O:

Energy above the relaxed shape: 8.667 eV

{"atoms": ["C", "C", "C", "C", "C", "N", "N", "C", "C", "O", "H", "H", "H", "H", "H", "H", "H", "H", "H", "H", "H", "H", "H", "H"],
 "positions": [[2.741, 0.167, -1.842], [2.092, 0.721, -1.059], [1.351, 0.226, -0.023], [-0.175, 0.526, -0.11], [-0.882, 0.218, -1.586], [-0.84, -1.186, -1.563], [-0.991, -0.08, 0.901], [-1.207, 0.408, 2.03], [-1.902, -0.247, 3.215], [-0.463, 1.382, 2.565], [3.005, -0.913, -2.108], [3.57, 0.606, -2.762], [2.05, 1.751, -0.943], [1.455, 0.286, 1.181], [1.334, -0.884, -0.014], [-0.258, 1.532, 0.082], [-1.702, 0.69, -1.564], [-0.157, 0.653, -2.357], [0.105, -1.808, -1.996], [-1.555, -1.399, -2.674], [-1.445, -1.118, 0.639], [-1.199, -0.712, 3.733], [-2.599, 0.355, 3.693], [-2.533, -1.224, 2.65]],
 "forces": [[12.766, -8.31, -15.006], [-5.625, 8.487, 8.609], [-5.273, -5.877, 6.416], [-0.229, -0.198, -2.331], [11.177, -0.942, 2.033], [-1.775, -5.546, -6.679], [-1.534, -6.267, -5.191], [3.321, 5.022, 8.982], [-4.188, -3.11, -7.126], [-2.246, -1.909, -2.915], [-1.347, 0.998, 1.544], [-2.816, -0.034, 2.807], [0.433, 2.381, -0.806], [0.943, 1.2, -2.756], [0.37, 0.009, -0.479], [-0.31, 2.643, 0.279], [-6.605, 2.613, -0.166], [-1.189, -0.168, 0.897], [-2.977, 3.274, 1.67], [2.29, 0.057, 4.034], [1.56, 3.797, 0.695], [2.884, -1.531, 2.686], [-0.793, 1.055, 0.897], [1.16, 2.355, 1.904]]}